**Geometry and vibrations of COc1cc(C#N)ccn1, C7H6N2O, calculated (gas phase, Å, at the energy minimum)**

Frequencies (harmonic, cm-1): 88, 135, 159, 182, 240, 259, 387, 421, 467, 487, 553, 640, 658, 750, 756, 840, 893, 920, 987, 1003, 1076, 1129, 1174, 1185, 1214, 1265, 1318, 1354, 1432, 1489, 1496, 1508, 1520, 1602, 1655, 2287, 3061, 3141, 3176, 3190, 3229, 3229
Zero-point energy: 3.258 eV
Entropy at 298.15 K (vibrations below 60 cm^-1 counted as 60): 381.6 J/(mol K)
Rotational constants (GHz): 3.424, 0.835, 0.674

16
COc1cc(C#N)ccn1 C7H6N2O
C -0.280 -0.155 -1.178
H -0.489 -2.106 2.272
C 1.332 1.496 -0.487
H 1.635 1.559 1.630
C 0.804 1.226 -2.874
C 1.106 1.091 0.811
H -1.798 -0.923 2.414
H -0.854 -0.680 -1.925
H -2.163 -2.587 1.875
C -0.421 -0.476 0.181
N 0.244 0.120 1.153
H 2.034 2.281 -0.717
O -1.291 -1.453 0.470
C -1.437 -1.781 1.852
N 0.965 1.538 -3.977
C 0.612 0.848 -1.502